Conformers (calculated, gas phase, atoms numbered as in the SMILES, hydrogens last, machine-learned potential, ±0.004 eV)

CCO[C@H]1CC[C@H](/N=N/[C@]2(NN)CN2)C1

conformer,shape,energy above the lowest (eV)
1,C1-C2-O3-C4 -180°; C2-O3-C4-C5 80°; C6-C7-N8-N9 124°; N8-N9-C10-N11 -4°; N9-C10-N11-N12 -64°,0.000
2,C1-C2-O3-C4 177°; C2-O3-C4-C5 80°; C6-C7-N8-N9 -126°; N8-N9-C10-N11 -160°; N9-C10-N11-N12 79°,0.039
3,C1-C2-O3-C4 -179°; C2-O3-C4-C5 169°; C6-C7-N8-N9 125°; N8-N9-C10-N11 -153°; N9-C10-N11-N12 73°; hydrogen bond N14-H···N8 2.17 Å,0.117
4,C1-C2-O3-C4 -177°; C2-O3-C4-C5 169°; C6-C7-N8-N9 126°; N8-N9-C10-N11 101°; N9-C10-N11-N12 -66°,0.155
5,C1-C2-O3-C4 177°; C2-O3-C4-C5 72°; C6-C7-N8-N9 124°; N8-N9-C10-N11 -92°; N9-C10-N11-N12 64°,0.197

CCO[C@H]1CC[C@H](/N=N/[C@@]2(NN)CN2)C1

conformer,shape,energy above the lowest (eV)
1,C1-C2-O3-C4 179°; C2-O3-C4-C5 79°; C6-C7-N8-N9 128°; N8-N9-C10-N11 158°; N9-C10-N11-N12 52°,0.000
2,C1-C2-O3-C4 -174°; C2-O3-C4-C5 174°; C6-C7-N8-N9 122°; N8-N9-C10-N11 160°; N9-C10-N11-N12 -78°,0.011
3,C1-C2-O3-C4 174°; C2-O3-C4-C5 69°; C6-C7-N8-N9 117°; N8-N9-C10-N11 156°; N9-C10-N11-N12 -74°,0.073
4,C1-C2-O3-C4 83°; C2-O3-C4-C5 82°; C6-C7-N8-N9 125°; N8-N9-C10-N11 1°; N9-C10-N11-N12 67°,0.084
5,C1-C2-O3-C4 85°; C2-O3-C4-C5 83°; C6-C7-N8-N9 121°; N8-N9-C10-N11 -165°; N9-C10-N11-N12 -51°,0.113